Geometry and vibrations, calculated (gas phase, Å, at the energy minimum)

C=C[C@H](OC/C=C/[C@@H]1CO1)[S@@](C)=O, C9H14O3S:

Frequencies (harmonic, cm-1): 19, 36, 58, 78, 94, 120, 129, 171, 191, 197, 225, 241, 255, 292, 334, 354, 427, 465, 526, 548, 630, 689, 699, 784, 790, 806, 895, 932, 950, 958, 967, 980, 993, 998, 1020, 1032, 1048, 1076, 1096, 1101, 1143, 1164, 1177, 1182, 1231, 1273, 1276, 1303, 1317, 1320, 1328, 1368, 1428, 1438, 1452, 1456, 1466, 1515, 1524, 1687, 1731, 2997, 3004, 3052, 3074, 3110, 3129, 3159, 3160, 3166, 3172, 3173, 3183, 3210, 3258
Zero-point energy: 137.0 kcal/mol
Entropy at 298.15 K (vibrations below 60 cm^-1 counted as 60): 516.6 J/(mol K)
Rotational constants (GHz): 1.199, 0.323, 0.292

27
C=C[C@H](OC/C=C/[C@@H]1CO1)[S@@](C)=O
H -5.201 -0.708 -0.622
C 2.670 1.557 0.460
H 1.058 -0.653 -2.111
H 1.600 0.586 2.876
H -3.680 1.168 -1.274
H -1.436 0.833 -0.145
O -3.734 -0.746 -2.160
H 2.816 -0.197 -0.760
O 0.860 0.166 -0.229
H 2.251 3.591 0.773
S 2.652 -0.998 1.434
O 2.228 -2.344 0.967
C 1.401 -0.444 2.590
C 1.870 2.622 0.486
C 2.215 0.190 0.072
H -3.731 -1.775 -0.304
H 0.830 2.539 0.208
C -3.248 0.176 -1.188
C -4.154 -0.914 -0.805
H 0.747 -1.816 -0.814
H -1.354 -1.414 -2.212
C -0.968 -0.726 -1.469
H 0.429 -0.539 2.111
H 3.715 1.642 0.733
C -1.802 0.128 -0.881
H 1.476 -1.102 3.451
C 0.491 -0.823 -1.189

C=C[C@H](OC/C=C\[C@H]1CO1)[N+](=O)[O-], C8H11NO4:

Frequencies (harmonic, cm-1): 30, 60, 69, 77, 109, 119, 149, 207, 240, 258, 312, 349, 358, 398, 488, 551, 583, 630, 660, 692, 744, 801, 810, 894, 902, 939, 963, 968, 994, 1004, 1014, 1024, 1061, 1087, 1094, 1122, 1163, 1177, 1209, 1261, 1281, 1301, 1314, 1321, 1377, 1397, 1400, 1418, 1449, 1462, 1517, 1532, 1631, 1697, 1710, 3067, 3094, 3115, 3122, 3144, 3156, 3165, 3171, 3200, 3214, 3263
Zero-point energy: 118.8 kcal/mol
Entropy at 298.15 K (vibrations below 60 cm^-1 counted as 60): 477.3 J/(mol K)
Rotational constants (GHz): 1.167, 0.650, 0.522

24
C=C[C@H](OC/C=C\[C@H]1CO1)[N+](=O)[O-]
O 0.852 1.629 1.328
C -1.349 -0.413 -2.279
H -0.746 0.105 1.705
C -0.864 -0.079 -0.904
H 2.352 1.017 2.683
H -1.078 0.299 -3.047
H -2.329 -2.199 -1.769
N -1.339 1.362 -0.609
H 0.222 0.032 -0.875
H 0.850 -2.427 0.926
O -1.340 -0.959 0.023
C 1.934 0.781 1.709
O -0.771 2.229 -1.257
C -0.677 -0.899 1.297
C 1.845 -0.663 1.385
O -2.223 1.533 0.201
H -1.254 -1.575 1.924
H 2.804 -1.165 1.315
H 2.623 2.712 0.880
C -2.062 -1.501 -2.549
H 2.101 1.478 -0.379
C 0.736 -1.383 1.192
C 2.102 1.791 0.657
H -2.389 -1.706 -3.557

C=C[C@H](OC/C=C/[C@H]1CO1)c1ccc(F)cc1, C14H15FO2:

Frequencies (harmonic, cm-1): 16, 34, 39, 53, 66, 89, 130, 154, 174, 194, 206, 223, 310, 348, 372, 390, 415, 422, 439, 511, 521, 569, 604, 633, 642, 654, 741, 794, 813, 830, 833, 851, 870, 891, 941, 948, 955, 960, 981, 991, 1002, 1016, 1027, 1034, 1075, 1090, 1104, 1108, 1129, 1160, 1167, 1174, 1177, 1225, 1262, 1269, 1280, 1288, 1314, 1318, 1321, 1335, 1356, 1376, 1404, 1431, 1446, 1452, 1500, 1525, 1548, 1646, 1656, 1692, 1720, 2992, 3019, 3093, 3112, 3126, 3147, 3156, 3169, 3170, 3175, 3190, 3212, 3214, 3214, 3256
Zero-point energy: 162.2 kcal/mol
Entropy at 298.15 K (vibrations below 60 cm^-1 counted as 60): 542.9 J/(mol K)
Rotational constants (GHz): 0.597, 0.265, 0.204

32
C=C[C@H](OC/C=C/[C@H]1CO1)c1ccc(F)cc1
H 1.232 -3.542 1.381
H -3.522 1.852 0.393
H 0.578 2.043 -0.973
C -0.169 -1.434 0.285
C 0.223 -3.782 1.081
C 1.696 0.030 0.451
C -2.847 1.205 0.934
C 1.786 0.328 -1.012
H 3.399 2.291 -2.971
H -1.961 0.311 -0.802
C -1.985 0.424 3.061
C -1.131 -0.440 2.391
C 2.532 2.192 -3.611
H -1.576 -3.108 0.232
C 1.184 1.375 -1.577
H 1.102 0.800 0.954
H -0.463 -1.083 2.947
F -3.660 2.068 2.959
H -0.134 -4.789 1.236
H 2.497 2.825 -4.488
H 2.363 -0.352 -1.629
H 0.357 2.008 -3.494
C 1.282 1.704 -3.015
H -0.239 -1.230 -0.790
O 1.168 -1.263 0.717
O 2.092 0.850 -3.817
H 2.689 0.017 0.899
C -2.830 1.230 2.314
H -2.009 0.480 4.139
C -0.563 -2.861 0.529
C -1.116 -0.488 0.996
C -1.974 0.338 0.280